Bond strengths, computed (gas phase, 298.15 K, machine-learned potential, ±0.5 kcal/mol)

C=CCNC(=O)CC#N:

bond: radicals formed; bond dissociation enthalpy (kcal/mol)
- C-C: [CH]=C (vinyl radical) + [CH2]NC(=O)CC#N; 94.0
- C-N: [CH2]C=C (allyl radical) + N#CCC([NH])=O; 84.5
- C-N: C=CC[NH] + N#CC[C]=O; 101.1
- C-C: C=CCN[C]=O + [CH2]C#N; 80.3
- C-C: [CH2]C(=O)NCC=C + [C]#N; 116.7
- C-H: [CH]=CCNC(=O)CC#N + [H] (hydrogen atom); 111.2
- C-H: C=[C]CNC(=O)CC#N + [H] (hydrogen atom); 109.6
- C-H: C=C[CH]NC(=O)CC#N + [H] (hydrogen atom); 79.9
- N-H: C=CC[N]C(=O)CC#N + [H] (hydrogen atom); 110.5
- C-H: C=CCNC(=O)[CH]C#N + [H] (hydrogen atom); 91.7

C=CCNC(=O)CC(=O)O:

- C-C: [CH]=C (vinyl radical) + [CH2]NC(=O)CC(=O)O; 94.5
- C-N: [CH2]C=C (allyl radical) + [NH]C(=O)CC(=O)O; 83.5
- C-N: C=CC[NH] + O=[C]CC(=O)O; 100.3
- C-C: C=CCN[C]=O + [CH2]C(=O)O; 84.2
- C-C: [CH2]C(=O)NCC=C + O=[C]O; 89.7
- C-O: C=CCNC(=O)C[C]=O + [OH] (hydroxyl radical); 110.2
- C-H: [CH]=CCNC(=O)CC(=O)O + [H] (hydrogen atom); 111.1
- C-H: C=[C]CNC(=O)CC(=O)O + [H] (hydrogen atom); 109.1
- C-H: C=C[CH]NC(=O)CC(=O)O + [H] (hydrogen atom); 79.0
- N-H: C=CC[N]C(=O)CC(=O)O + [H] (hydrogen atom); 110.8
- C-H: C=CCNC(=O)[CH]C(=O)O + [H] (hydrogen atom); 92.9
- O-H: C=CCNC(=O)CC([O])=O + [H] (hydrogen atom); 111.4

C=CCNC(=O)CC(C)=O:

- C-C: [CH]=C (vinyl radical) + [CH2]NC(=O)CC(C)=O; 93.2
- C-N: [CH2]C=C (allyl radical) + CC(=O)CC([NH])=O; 83.2
- C-N: C=CC[NH] + CC(=O)C[C]=O; 99.4
- C-C: C=CCN[C]=O + [CH2]C(C)=O; 83.0
- C-C: [CH2]C(=O)NCC=C + C[C]=O (acetyl radical); 81.2
- C-C: C=CCNC(=O)C[C]=O + [CH3] (methyl radical); 86.1
- C-H: [CH]=CCNC(=O)CC(C)=O + [H] (hydrogen atom); 111.1
- C-H: C=[C]CNC(=O)CC(C)=O + [H] (hydrogen atom); 108.9
- C-H: C=C[CH]NC(=O)CC(C)=O + [H] (hydrogen atom); 78.9
- N-H: C=CC[N]C(=O)CC(C)=O + [H] (hydrogen atom); 111.0
- C-H: C=CCNC(=O)[CH]C(C)=O + [H] (hydrogen atom); 91.0
- C-H: [CH2]C(=O)CC(=O)NCC=C + [H] (hydrogen atom); 96.4

C=CCNC(=O)CC=C:

- C-C: [CH]=C (vinyl radical) + [CH2]NC(=O)CC=C; 93.5
- C-N: [CH2]C=C (allyl radical) + C=CCC([NH])=O; 82.4
- C-N: C=CC[NH] + C=CC[C]=O; 97.5
- C-C: C=CCN[C]=O + [CH2]C=C (allyl radical); 73.4
- C-C: [CH2]C(=O)NCC=C + [CH]=C (vinyl radical); 97.5
- C-H: [CH]=CCNC(=O)CC=C + [H] (hydrogen atom); 111.1
- C-H: C=[C]CNC(=O)CC=C + [H] (hydrogen atom); 109.5
- C-H: C=C[CH]NC(=O)CC=C + [H] (hydrogen atom); 78.9
- N-H: C=CC[N]C(=O)CC=C + [H] (hydrogen atom); 109.2
- C-H: C=C[CH]C(=O)NCC=C + [H] (hydrogen atom); 84.2
- C-H: C=[C]CC(=O)NCC=C + [H] (hydrogen atom); 108.1
- C-H: [CH]=CCC(=O)NCC=C + [H] (hydrogen atom); 111.7

C=CCNC(=O)CC=O:

- C-C: [CH]=C (vinyl radical) + [CH2]NC(=O)CC=O; 93.2
- C-N: [CH2]C=C (allyl radical) + [NH]C(=O)CC=O; 83.1
- C-N: C=CC[NH] + O=[C]CC=O; 99.4
- C-C: C=CCN[C]=O + [CH2]C=O; 80.9
- C-C: [CH2]C(=O)NCC=C + [CH]=O (formyl radical); 80.4
- C-H: [CH]=CCNC(=O)CC=O + [H] (hydrogen atom); 111.1
- C-H: C=[C]CNC(=O)CC=O + [H] (hydrogen atom); 109.5
- C-H: C=C[CH]NC(=O)CC=O + [H] (hydrogen atom); 79.0
- N-H: C=CC[N]C(=O)CC=O + [H] (hydrogen atom); 110.5
- C-H: C=CCNC(=O)[CH]C=O + [H] (hydrogen atom); 90.0
- C-H: C=CCNC(=O)C[C]=O + [H] (hydrogen atom); 90.1

C=CCNC(=O)CCC:

- C-C: [CH]=C (vinyl radical) + [CH2]NC(=O)CCC; 93.7
- C-N: [CH2]C=C (allyl radical) + CCCC([NH])=O; 80.9
- C-N: C=CC[NH] + CCC[C]=O; 96.7
- C-C: C=CCN[C]=O + [CH2]CC; 87.9
- C-C: [CH2]C(=O)NCC=C + [CH2]C (ethyl radical); 85.9
- C-C: [CH2]CC(=O)NCC=C + [CH3] (methyl radical); 89.7
- C-H: [CH]=CCNC(=O)CCC + [H] (hydrogen atom); 111.0
- C-H: C=[C]CNC(=O)CCC + [H] (hydrogen atom); 109.3
- C-H: C=C[CH]NC(=O)CCC + [H] (hydrogen atom); 79.2
- N-H: C=CC[N]C(=O)CCC + [H] (hydrogen atom); 107.6
- C-H: C=CCNC(=O)[CH]CC + [H] (hydrogen atom); 94.7
- C-H: C=CCNC(=O)C[CH]C + [H] (hydrogen atom); 99.1
- C-H: [CH2]CCC(=O)NCC=C + [H] (hydrogen atom); 101.8

C=CCNC(=O)CCl:

- C-C: [CH]=C (vinyl radical) + [CH2]NC(=O)CCl; 93.8
- C-N: [CH2]C=C (allyl radical) + [NH]C(=O)CCl; 84.1
- C-N: C=CC[NH] + O=[C]CCl; 99.0
- C-C: C=CCN[C]=O + [CH2]Cl; 85.7
- C-Cl: [CH2]C(=O)NCC=C + [Cl] (chlorine atom); 80.5
- C-H: [CH]=CCNC(=O)CCl + [H] (hydrogen atom); 111.2
- C-H: C=[C]CNC(=O)CCl + [H] (hydrogen atom); 109.5
- C-H: C=C[CH]NC(=O)CCl + [H] (hydrogen atom); 79.6
- N-H: C=CC[N]C(=O)CCl + [H] (hydrogen atom); 110.2
- C-H: C=CCNC(=O)[CH]Cl + [H] (hydrogen atom); 93.4

C=CCNC(=O)CF:

- C-C: [CH]=C (vinyl radical) + [CH2]NC(=O)CF; 93.8
- C-N: [CH2]C=C (allyl radical) + [NH]C(=O)CF; 85.3
- C-N: C=CC[NH] + O=[C]CF; 100.5
- C-C: C=CCN[C]=O + [CH2]F; 89.2
- C-F: [CH2]C(=O)NCC=C + [F] (fluorine atom); 108.8
- C-H: [CH]=CCNC(=O)CF + [H] (hydrogen atom); 111.3
- C-H: C=[C]CNC(=O)CF + [H] (hydrogen atom); 109.3
- C-H: C=C[CH]NC(=O)CF + [H] (hydrogen atom); 79.7
- N-H: C=CC[N]C(=O)CF + [H] (hydrogen atom); 112.1
- C-H: C=CCNC(=O)[CH]F + [H] (hydrogen atom); 95.6